# Conformers, computed (isolated molecules, atoms numbered as in the SMILES, hydrogens last, from a machine-learned potential, ±0.4 kJ/mol)

## N#Cc1ccc(COC2CCCC2)c(C#N)c1

{"conformer": "1", "shape": "C5-C6-C7-O8 6°; C6-C7-O8-C9 -178°; C7-O8-C9-C10 80°", "energy_above_the_lowest_kj_per_mol": 0.0}
{"conformer": "2", "shape": "C5-C6-C7-O8 -18°; C6-C7-O8-C9 -81°; C7-O8-C9-C10 169°", "energy_above_the_lowest_kj_per_mol": 2.0}
{"conformer": "3", "shape": "C5-C6-C7-O8 -1°; C6-C7-O8-C9 174°; C7-O8-C9-C10 -176°", "energy_above_the_lowest_kj_per_mol": 2.4}
{"conformer": "4", "shape": "C5-C6-C7-O8 -20°; C6-C7-O8-C9 -105°; C7-O8-C9-C10 68°", "energy_above_the_lowest_kj_per_mol": 2.6}
{"conformer": "5", "shape": "C5-C6-C7-O8 116°; C6-C7-O8-C9 154°; C7-O8-C9-C10 71°", "energy_above_the_lowest_kj_per_mol": 3.5}

## CP(C)c1nnc(CNc2cc(S(N)(=O)=O)ccn2)o1

{"conformer": "1", "shape": "C1-P2-C4-N5 114°; N6-C7-C8-N9 -8°; C7-C8-N9-C10 169°; C8-N9-C10-C11 -171°; C11-C12-S13-N14 -100°", "energy_above_the_lowest_kj_per_mol": 0.0}
{"conformer": "2", "shape": "C1-P2-C4-N5 113°; N6-C7-C8-N9 -24°; C7-C8-N9-C10 -66°; C8-N9-C10-C11 164°; C11-C12-S13-N14 -103°", "energy_above_the_lowest_kj_per_mol": 0.6}
{"conformer": "3", "shape": "C1-P2-C4-N5 -10°; N6-C7-C8-N9 -19°; C7-C8-N9-C10 -67°; C8-N9-C10-C11 164°; C11-C12-S13-N14 -102°", "energy_above_the_lowest_kj_per_mol": 1.5}
{"conformer": "4", "shape": "C1-P2-C4-N5 113°; N6-C7-C8-N9 -25°; C7-C8-N9-C10 -66°; C8-N9-C10-C11 165°; C11-C12-S13-N14 109°", "energy_above_the_lowest_kj_per_mol": 2.0}
{"conformer": "5", "shape": "C1-P2-C4-N5 -118°; N6-C7-C8-N9 -153°; C7-C8-N9-C10 58°; C8-N9-C10-C11 -168°; C11-C12-S13-N14 -110°", "energy_above_the_lowest_kj_per_mol": 6.7}

## CN(C)c1ccccc1C(=O)N[C@H]1CCC[C@@H](/C=N/O)S1

{"conformer": "1", "shape": "C1-N2-C4-C5 111°; C8-C9-C10-O11 -27°; C9-C10-N12-C13 177°; C10-N12-C13-C14 83°; C16-C17-C18-N19 -3°; N12 on C13 axial; C18 on C17 axial", "energy_above_the_lowest_kj_per_mol": 0.0}
{"conformer": "2", "shape": "C1-N2-C4-C5 -96°; C8-C9-C10-O11 6°; C9-C10-N12-C13 165°; C10-N12-C13-C14 155°; C16-C17-C18-N19 -115°; N12 on C13 axial; C18 on C17 axial", "energy_above_the_lowest_kj_per_mol": 7.1}
{"conformer": "3", "shape": "C1-N2-C4-C5 107°; C8-C9-C10-O11 -22°; C9-C10-N12-C13 175°; C10-N12-C13-C14 89°; C16-C17-C18-N19 -127°", "energy_above_the_lowest_kj_per_mol": 17.5}
{"conformer": "4", "shape": "C1-N2-C4-C5 -106°; C8-C9-C10-O11 23°; C9-C10-N12-C13 -180°; C10-N12-C13-C14 85°; C16-C17-C18-N19 -118°", "energy_above_the_lowest_kj_per_mol": 25.3}
{"conformer": "5", "shape": "C1-N2-C4-C5 -104°; C8-C9-C10-O11 20°; C9-C10-N12-C13 176°; C10-N12-C13-C14 84°; C16-C17-C18-N19 -118°", "energy_above_the_lowest_kj_per_mol": 26.5}

## CN(C)c1ccccc1C(=O)N[C@H]1CCC[C@@H](/C=N\O)S1

{"conformer": "1", "shape": "C1-N2-C4-C5 107°; C8-C9-C10-O11 -24°; C9-C10-N12-C13 175°; C10-N12-C13-C14 138°; C16-C17-C18-N19 -86°; N12 on C13 equatorial; C18 on C17 equatorial", "energy_above_the_lowest_kj_per_mol": 0.0}
{"conformer": "2", "shape": "C1-N2-C4-C5 109°; C8-C9-C10-O11 -25°; C9-C10-N12-C13 176°; C10-N12-C13-C14 136°; C16-C17-C18-N19 -128°; N12 on C13 equatorial; C18 on C17 equatorial", "energy_above_the_lowest_kj_per_mol": 0.7}
{"conformer": "3", "shape": "C1-N2-C4-C5 -20°; C8-C9-C10-O11 -24°; C9-C10-N12-C13 175°; C10-N12-C13-C14 140°; C16-C17-C18-N19 -130°; N12 on C13 equatorial; C18 on C17 equatorial", "energy_above_the_lowest_kj_per_mol": 0.8}
{"conformer": "4", "shape": "C1-N2-C4-C5 -106°; C8-C9-C10-O11 23°; C9-C10-N12-C13 -179°; C10-N12-C13-C14 92°; C16-C17-C18-N19 54°; N12 on C13 equatorial; C18 on C17 equatorial", "energy_above_the_lowest_kj_per_mol": 16.4}
{"conformer": "5", "shape": "C1-N2-C4-C5 107°; C8-C9-C10-O11 -21°; C9-C10-N12-C13 179°; C10-N12-C13-C14 100°; C16-C17-C18-N19 -97°", "energy_above_the_lowest_kj_per_mol": 20.4}

## CS(=O)(=O)c1cccc(C(=O)OCCO)c1

{"conformer": "1", "shape": "C1-S2-C5-C6 91°; C8-C9-C10-O11 0°; C9-C10-O12-C13 -175°; C10-O12-C13-C14 -73°; O12-C13-C14-O15 93°; hydrogen bond O15-H···O11 1.93 Å", "energy_above_the_lowest_kj_per_mol": 0.0}
{"conformer": "2", "shape": "C1-S2-C5-C6 -88°; C8-C9-C10-O11 1°; C9-C10-O12-C13 -177°; C10-O12-C13-C14 -72°; O12-C13-C14-O15 94°; hydrogen bond O15-H···O11 1.93 Å", "energy_above_the_lowest_kj_per_mol": 0.2}
{"conformer": "3", "shape": "C1-S2-C5-C6 -92°; C8-C9-C10-O11 1°; C9-C10-O12-C13 179°; C10-O12-C13-C14 90°; O12-C13-C14-O15 -59°; hydrogen bond O15-H···O11 2.15 Å", "energy_above_the_lowest_kj_per_mol": 0.6}
{"conformer": "4", "shape": "C1-S2-C5-C6 89°; C8-C9-C10-O11 1°; C9-C10-O12-C13 -180°; C10-O12-C13-C14 -180°; O12-C13-C14-O15 64°", "energy_above_the_lowest_kj_per_mol": 0.8}
{"conformer": "5", "shape": "C1-S2-C5-C6 -97°; C8-C9-C10-O11 178°; C9-C10-O12-C13 -175°; C10-O12-C13-C14 -73°; O12-C13-C14-O15 94°; hydrogen bond O15-H···O11 1.93 Å", "energy_above_the_lowest_kj_per_mol": 1.7}

## C=C[C@H](O/C=C\c1ccc(OC)cc1)N(C)C

{"conformer": "1", "shape": "C1-C2-C3-O4 0°; C2-C3-O4-C5 84°; C3-O4-C5-C6 -164°; C5-C6-C7-C8 -3°; C9-C10-O11-C12 -179°", "energy_above_the_lowest_kj_per_mol": 0.0}
{"conformer": "2", "shape": "C1-C2-C3-O4 150°; C2-C3-O4-C5 145°; C3-O4-C5-C6 162°; C5-C6-C7-C8 0°; C9-C10-O11-C12 179°", "energy_above_the_lowest_kj_per_mol": 5.7}
{"conformer": "3", "shape": "C1-C2-C3-O4 -135°; C2-C3-O4-C5 172°; C3-O4-C5-C6 -179°; C5-C6-C7-C8 -178°; C9-C10-O11-C12 180°", "energy_above_the_lowest_kj_per_mol": 7.0}
{"conformer": "4", "shape": "C1-C2-C3-O4 -135°; C2-C3-O4-C5 172°; C3-O4-C5-C6 164°; C5-C6-C7-C8 -171°; C9-C10-O11-C12 -180°", "energy_above_the_lowest_kj_per_mol": 7.1}
{"conformer": "5", "shape": "C1-C2-C3-O4 -126°; C2-C3-O4-C5 71°; C3-O4-C5-C6 -170°; C5-C6-C7-C8 173°; C9-C10-O11-C12 179°", "energy_above_the_lowest_kj_per_mol": 7.7}